# Enthalpies of homolysis, calculated (gas phase, 298.15 K, ±0.5 kcal/mol)

## CC#CCC(=O)SCc1cccs1

{"bond": "C-S", "radicals_formed": "CC#CCC(=O)[S] + [CH2]c1cccs1", "enthalpy_of_homolysis_kcal_per_mol": 60.7}
{"bond": "C-C", "radicals_formed": "[CH2]C#CC + O=[C]SCc1cccs1", "enthalpy_of_homolysis_kcal_per_mol": 70.0}
{"bond": "C-S", "radicals_formed": "CC#CC[C]=O + [S]Cc1cccs1", "enthalpy_of_homolysis_kcal_per_mol": 77.1}
{"bond": "C-H", "radicals_formed": "CC#CCC(=O)S[CH]c1cccs1 + hydrogen atom ([H])", "enthalpy_of_homolysis_kcal_per_mol": 82.3}
{"bond": "C-H", "radicals_formed": "CC#C[CH]C(=O)SCc1cccs1 + hydrogen atom ([H])", "enthalpy_of_homolysis_kcal_per_mol": 83.5}
{"bond": "C-H", "radicals_formed": "[CH2]C#CCC(=O)SCc1cccs1 + hydrogen atom ([H])", "enthalpy_of_homolysis_kcal_per_mol": 91.4}
{"bond": "C-C", "radicals_formed": "[CH2]SC(=O)CC#CC + [c]1cccs1", "enthalpy_of_homolysis_kcal_per_mol": 101.2}
{"bond": "C-H", "radicals_formed": "CC#CCC(=O)SCc1c[c]cs1 + hydrogen atom ([H])", "enthalpy_of_homolysis_kcal_per_mol": 115.5}
{"bond": "C-H", "radicals_formed": "CC#CCC(=O)SCc1[c]ccs1 + hydrogen atom ([H])", "enthalpy_of_homolysis_kcal_per_mol": 115.7}
{"bond": "C-C", "radicals_formed": "[C]#CC + [CH2]C(=O)SCc1cccs1", "enthalpy_of_homolysis_kcal_per_mol": 117.4}
{"bond": "C-H", "radicals_formed": "CC#CCC(=O)SCc1cc[c]s1 + hydrogen atom ([H])", "enthalpy_of_homolysis_kcal_per_mol": 117.7}
{"bond": "C-C", "radicals_formed": "methyl radical ([CH3]) + [C]#CCC(=O)SCc1cccs1", "enthalpy_of_homolysis_kcal_per_mol": 126.7}

## CC(C)(C)C(CCO)CCCO

{"bond": "C-C", "radicals_formed": "tert-butyl radical (C[C](C)C) + OCC[CH]CCCO", "enthalpy_of_homolysis_kcal_per_mol": 78.2}
{"bond": "C-C", "radicals_formed": "CC(C)(C)[CH]CCO + [CH2]CCO", "enthalpy_of_homolysis_kcal_per_mol": 84.6}
{"bond": "C-C", "radicals_formed": "[CH2]C(CCCO)C(C)(C)C + [CH2]O", "enthalpy_of_homolysis_kcal_per_mol": 84.7}
{"bond": "C-C", "radicals_formed": "methyl radical ([CH3]) + C[C](C)C(CCO)CCCO", "enthalpy_of_homolysis_kcal_per_mol": 84.9}
{"bond": "C-C", "radicals_formed": "CC(C)(C)[CH]CCCO + [CH2]CO", "enthalpy_of_homolysis_kcal_per_mol": 85.3}
{"bond": "C-C", "radicals_formed": "[CH2]CC(CCO)C(C)(C)C + [CH2]O", "enthalpy_of_homolysis_kcal_per_mol": 87.0}
{"bond": "C-C", "radicals_formed": "[CH2]C(CCO)C(C)(C)C + [CH2]CO", "enthalpy_of_homolysis_kcal_per_mol": 87.6}
{"bond": "C-H", "radicals_formed": "CC(C)(C)C([CH]CCO)CCO + hydrogen atom ([H])", "enthalpy_of_homolysis_kcal_per_mol": 94.1}
{"bond": "C-O", "radicals_formed": "[CH2]CC(CCCO)C(C)(C)C + hydroxyl radical ([OH])", "enthalpy_of_homolysis_kcal_per_mol": 95.1}
{"bond": "C-H", "radicals_formed": "CC(C)(C)[C](CCO)CCCO + hydrogen atom ([H])", "enthalpy_of_homolysis_kcal_per_mol": 95.2}
{"bond": "C-H", "radicals_formed": "CC(C)(C)C(CCO)CC[CH]O + hydrogen atom ([H])", "enthalpy_of_homolysis_kcal_per_mol": 95.3}
{"bond": "C-O", "radicals_formed": "[CH2]CCC(CCO)C(C)(C)C + hydroxyl radical ([OH])", "enthalpy_of_homolysis_kcal_per_mol": 95.3}
{"bond": "C-H", "radicals_formed": "CC(C)(C)C(C[CH]O)CCCO + hydrogen atom ([H])", "enthalpy_of_homolysis_kcal_per_mol": 95.7}
{"bond": "C-H", "radicals_formed": "CC(C)(C)C(C[CH]CO)CCO + hydrogen atom ([H])", "enthalpy_of_homolysis_kcal_per_mol": 97.0}
{"bond": "C-H", "radicals_formed": "CC(C)(C)C([CH]CO)CCCO + hydrogen atom ([H])", "enthalpy_of_homolysis_kcal_per_mol": 99.0}
{"bond": "C-H", "radicals_formed": "[CH2]C(C)(C)C(CCO)CCCO + hydrogen atom ([H])", "enthalpy_of_homolysis_kcal_per_mol": 101.1}
{"bond": "O-H", "radicals_formed": "CC(C)(C)C(CC[O])CCCO + hydrogen atom ([H])", "enthalpy_of_homolysis_kcal_per_mol": 104.2}
{"bond": "O-H", "radicals_formed": "CC(C)(C)C(CCO)CCC[O] + hydrogen atom ([H])", "enthalpy_of_homolysis_kcal_per_mol": 104.3}

## C=CC1CC1CN

{"bond": "C-N", "radicals_formed": "[CH2]C1CC1C=C + amino radical ([NH2])", "enthalpy_of_homolysis_kcal_per_mol": 82.1}
{"bond": "C-H", "radicals_formed": "C=CC1CC1[CH]N + hydrogen atom ([H])", "enthalpy_of_homolysis_kcal_per_mol": 90.5}
{"bond": "C-C", "radicals_formed": "C=CC1[CH]C1 + [CH2]N", "enthalpy_of_homolysis_kcal_per_mol": 90.8}
{"bond": "C-H", "radicals_formed": "C=C[C]1CC1CN + hydrogen atom ([H])", "enthalpy_of_homolysis_kcal_per_mol": 95.3}
{"bond": "N-H", "radicals_formed": "C=CC1CC1C[NH] + hydrogen atom ([H])", "enthalpy_of_homolysis_kcal_per_mol": 101.2}
{"bond": "C-H", "radicals_formed": "C=CC1C[C]1CN + hydrogen atom ([H])", "enthalpy_of_homolysis_kcal_per_mol": 106.4}
{"bond": "C-H", "radicals_formed": "C=[C]C1CC1CN + hydrogen atom ([H])", "enthalpy_of_homolysis_kcal_per_mol": 106.8}
{"bond": "C-H", "radicals_formed": "C=CC1[CH]C1CN + hydrogen atom ([H])", "enthalpy_of_homolysis_kcal_per_mol": 108.3}
{"bond": "C-C", "radicals_formed": "vinyl radical ([CH]=C) + NCC1[CH]C1", "enthalpy_of_homolysis_kcal_per_mol": 110.3}
{"bond": "C-H", "radicals_formed": "[CH]=CC1CC1CN + hydrogen atom ([H])", "enthalpy_of_homolysis_kcal_per_mol": 111.6}